Enthalpies of isomers (calculated, gas phase, 298.15 K):

**C11H12OS (±0.6 kcal/mol)**

| isomer | ΔH relative to the lowest isomer listed (kcal/mol) |
| --- | --- |
| C=C/C=C/[C@H](OC=C)c1cccs1 | 40.4 |
| O=C[C@H](/C=C\C1CC1)c1cccs1 | 34.2 |
| C#Cc1scc2c1C[C@H](CCO)C2 | 34.0 |
| CC(C)c1ccc(-c2ccco2)s1 | 1.1 |
| CSCC(=O)/C=C/c1ccccc1 | 0.0 |

**C10H15NO2 (±0.2 kcal/mol)**

| isomer | ΔH relative to the lowest isomer listed (kcal/mol) |
| --- | --- |
| C#C[C@H]1CCC[C@@H]1[C@H](C)C[N+](=O)[O-] | 1.1 |
| C#C[C@H]1CCC[C@@H]1[C@@H](C)C[N+](=O)[O-] | 0.5 |
| C#C[C@H]1CCC[C@H]1[C@@H](C)C[N+](=O)[O-] | 0.4 |
| C#C[C@H]1CCC[C@H]1[C@H](C)C[N+](=O)[O-] | 0.0 |

**C10H18BrNOS2 (±0.2 kcal/mol)**

| isomer | ΔH relative to the lowest isomer listed (kcal/mol) |
| --- | --- |
| CCO[C@H]1CC[C@H]2S[C@@H](Br)SC[C@@H]2NC1 | 3.6 |
| CCO[C@H]1CC[C@H]2S[C@H](Br)SC[C@H]2NC1 | 2.9 |
| CCO[C@H]1CC[C@H]2S[C@@H](Br)SC[C@H]2NC1 | 2.5 |
| CCO[C@H]1CC[C@H]2S[C@H](Br)SC[C@@H]2NC1 | 0.0 |

**C11H15N (±0.2 kcal/mol)**

| isomer | ΔH relative to the lowest isomer listed (kcal/mol) |
| --- | --- |
| NCC/C=C\Cc1ccccc1 | 0.5 |
| NCC/C=C/Cc1ccccc1 | 0.0 |

**C8H12O (±0.19 kcal/mol)**

| isomer | ΔH relative to the lowest isomer listed (kcal/mol) |
| --- | --- |
| CC#CC/C=C\CCO | 1.1 |
| CC#CC/C=C/CCO | 0.0 |

**C7H13N (±0.18 kcal/mol)**

| isomer | ΔH relative to the lowest isomer listed (kcal/mol) |
| --- | --- |
| C=C(C)/C(CC)=N\C | 3.2 |
| C=C(C)/C(CC)=N/C | 0.0 |